Relaxed molecules: calculated positions (Å); atoms in no particular order

atom	x (Å)	y (Å)	z (Å)
H1	0.272	0.479	1.798
N2	-0.234	0.066	-1.027
O3	0.648	-0.372	2.058
O4	-0.416	1.712	0.541
H5	-1.843	2.626	-0.966
C6	0.411	-1.268	0.999
C7	-0.693	1.229	-0.541
C8	0.803	-0.717	-0.368
H9	1.022	-1.546	-1.038
H10	1.021	-2.146	1.203
H11	-0.637	-1.587	0.964
O12	-1.541	1.825	-1.408
H13	1.711	-0.122	-0.257
H14	-0.524	-0.181	-1.955

Bonds of each atom but hydrogen, with their lengths:
N2: C7 1.341, C8 1.457, H14 1.003
O3: H1 0.966, C6 1.407
O4: C7 1.217
C6: O3 1.407, C8 1.525, H10 1.088, H11 1.096
C7: N2 1.341, O4 1.217, O12 1.351
C8: N2 1.457, C6 1.525, H9 1.088, H13 1.091
O12: H5 0.963, C7 1.351

Double bond: O4=C7

SMILES: O=C(O)NCCO

Atoms in the order of the SMILES: O4, C7, O12, N2, C8, C6, O3

---

atom	x (Å)	y (Å)	z (Å)
F1	0.430	2.338	-1.344
C2	0.301	-0.058	0.145
C3	-1.822	-0.830	-2.775
H4	0.092	-1.624	-1.181
F5	0.439	3.553	0.432
C6	-0.280	-0.638	-0.920
S7	1.626	-0.947	0.937
C8	-0.004	1.263	0.752
H9	-1.397	-1.793	-3.023
H10	0.673	-0.579	3.052
C11	-0.131	2.516	-0.152
C12	-1.359	-0.120	-1.738
H13	-2.627	-0.462	-3.393
O14	1.872	-2.120	0.152
H15	0.121	-2.119	2.307
O16	2.670	0.003	1.177
H17	-1.799	0.837	-1.502
F18	-1.425	2.804	-0.342
O19	-0.119	1.428	1.941
H20	1.771	-1.995	2.983
C21	0.965	-1.459	2.488

Bonds of each atom but hydrogen, with their lengths:
F1: C11 1.329
C2: C6 1.345, S7 1.781, C8 1.485
C3: H9 1.081, C12 1.339, H13 1.080
F5: C11 1.320
C6: C2 1.345, H4 1.086, C12 1.450
S7: C2 1.781, O14 1.433, O16 1.432, C21 1.762
C8: C2 1.485, C11 1.550, O19 1.206
C11: F1 1.329, F5 1.320, C8 1.550, F18 1.339
C12: C3 1.339, C6 1.450, H17 1.079
O14: S7 1.433
O16: S7 1.432
F18: C11 1.339
O19: C8 1.206
C21: S7 1.762, H10 1.085, H15 1.087, H20 1.087

Double bonds: C2=C6, C3=C12, S7=O14, S7=O16, C8=O19

SMILES: C=C/C=C(\C(=O)C(F)(F)F)S(C)(=O)=O

Atoms in the order of the SMILES: C3, C12, C6, C2, C8, O19, C11, F1, F18, F5, S7, C21, O16, O14

---

atom	x (Å)	y (Å)	z (Å)
C1	0.143	0.661	0.928
O2	-1.416	-0.725	-0.292
O3	0.292	0.388	-1.413
H4	0.750	-0.256	-1.969
C5	0.712	-1.561	-0.093
S6	-0.979	2.080	0.884
H7	0.492	-2.156	0.806
H8	-0.539	2.557	-0.287
H9	-1.978	0.054	-0.185
C10	-0.092	-0.274	-0.254
H11	-0.076	0.143	1.860
O12	1.515	-1.912	-0.920
H13	1.177	0.999	0.936

Bonds of each atom but hydrogen, with their lengths:
C1: S6 1.810, C10 1.525, H11 1.089, H13 1.088
O2: H9 0.967, C10 1.399
O3: H4 0.966, C10 1.389
C5: H7 1.100, C10 1.526, O12 1.205
S6: C1 1.810, H8 1.339
C10: C1 1.525, O2 1.399, O3 1.389, C5 1.526
O12: C5 1.205

Double bond: C5=O12

SMILES: O=CC(O)(O)CS

Atoms in the order of the SMILES: O12, C5, C10, O3, O2, C1, S6

---

atom	x (Å)	y (Å)	z (Å)
H1	0.257	0.633	2.465
C2	0.870	-0.652	-1.249
H3	-1.469	-0.709	1.211
C4	-0.704	-0.118	0.712
C5	0.507	0.048	1.587
C6	2.007	-0.729	-1.641
C7	-1.268	1.195	0.130
H8	-1.071	-1.430	-1.062
C9	-0.506	-0.544	-0.780
H10	1.327	0.520	1.053
Cl11	1.099	-1.540	2.151
N12	-1.176	0.710	-1.146
H13	-1.248	1.178	-2.036
H14	3.008	-0.805	-1.986
O15	-1.634	2.241	0.590

Bonds of each atom but hydrogen, with their lengths:
C2: C6 1.205, C9 1.458
C4: H3 1.088, C5 1.503, C7 1.543, C9 1.564
C5: H1 1.084, C4 1.503, H10 1.086, Cl11 1.786
C6: C2 1.205, H14 1.062
C7: C4 1.543, N12 1.368, O15 1.200
C9: C2 1.458, C4 1.564, H8 1.088, N12 1.468
Cl11: C5 1.786
N12: C7 1.368, C9 1.468, H13 1.008
O15: C7 1.200

Double bond: C7=O15
Triple bond: C2#C6

SMILES: C#C[C@@H]1NC(=O)[C@@H]1CCl

Atoms in the order of the SMILES: C6, C2, C9, N12, C7, O15, C4, C5, Cl11

---

atom	x (Å)	y (Å)	z (Å)
H1	2.649	0.057	0.865
C2	-1.636	2.167	-1.604
H3	1.591	-2.540	2.518
H4	0.940	1.756	0.414
H5	-0.393	-3.858	0.781
H6	2.108	-0.755	-0.608
N7	1.201	1.047	-0.248
H8	0.078	2.654	-2.808
H9	-0.870	-2.801	2.122
H10	1.892	-2.858	0.798
H11	-2.178	3.033	-1.984
H12	0.198	3.213	-1.131
C13	-0.251	-2.877	1.228
C14	-0.418	-1.638	0.321
C15	1.775	-0.186	0.258
C16	-0.127	2.393	-1.773
H17	0.426	-0.422	1.916
C18	-2.010	1.949	-0.207
H19	-1.933	1.305	-2.203
C20	0.781	-1.000	1.058
H21	-2.543	1.624	1.972
H22	-1.367	-1.106	0.342
O23	0.700	0.218	-2.301
C24	1.195	-2.417	1.512
C25	0.631	1.115	-1.478
C26	-2.281	1.781	0.955
H27	-0.155	-1.856	-0.714

Bonds of each atom but hydrogen, with their lengths:
C2: H11 1.090, C16 1.535, C18 1.463, H19 1.091
N7: H4 1.005, C15 1.451, C25 1.357
C13: H5 1.087, H9 1.090, C14 1.545, C24 1.544
C14: C13 1.545, C20 1.545, H22 1.088, H27 1.090
C15: H1 1.092, H6 1.088, N7 1.451, C20 1.513
C16: C2 1.535, H8 1.087, H12 1.091, C25 1.515
C18: C2 1.463, C26 1.205
C20: C14 1.545, C15 1.513, H17 1.094, C24 1.544
O23: C25 1.219
C24: H3 1.088, H10 1.091, C13 1.544, C20 1.544
C25: N7 1.357, C16 1.515, O23 1.219
C26: C18 1.205, H21 1.062

Double bond: O23=C25
Triple bond: C18#C26

SMILES: C#CCCC(=O)NCC1CCC1

Atoms in the order of the SMILES: C26, C18, C2, C16, C25, O23, N7, C15, C20, C24, C13, C14

---

atom	x (Å)	y (Å)	z (Å)
F1	0.382	-1.109	-1.338
F2	-0.214	0.953	-1.487
Cl3	-0.456	1.490	1.423
C4	-0.279	-0.134	-0.720
H5	1.399	0.439	0.465
F6	-1.549	-0.492	-0.607
Cl7	0.351	-1.299	1.627
C8	0.367	0.152	0.636

Bonds of each atom but hydrogen, with their lengths:
F1: C4 1.330
F2: C4 1.332
Cl3: C8 1.757
C4: F1 1.330, F2 1.332, F6 1.324, C8 1.529
F6: C4 1.324
Cl7: C8 1.757
C8: Cl3 1.757, C4 1.529, H5 1.085, Cl7 1.757

SMILES: FC(F)(F)C(Cl)Cl

Atoms in the order of the SMILES: F6, C4, F2, F1, C8, Cl3, Cl7